Conformers (calculated, gas phase, atoms numbered as in the SMILES, hydrogens last, from a machine-learned potential, ±0.1 kcal/mol)

N#CCNC(=S)NCCO:

| conformer | shape | ΔE (kcal/mol) |
| --- | --- | --- |
| 1 | C2-C3-N4-C5 176°; C3-N4-C5-S6 -4°; N4-C5-N7-C8 22°; C5-N7-C8-C9 -96°; N7-C8-C9-O10 72°; hydrogen bond N4-H···O10 1.91 Å | 0.00 |
| 2 | C2-C3-N4-C5 173°; C3-N4-C5-S6 -4°; N4-C5-N7-C8 23°; C5-N7-C8-C9 -91°; N7-C8-C9-O10 72°; hydrogen bond N4-H···O10 1.88 Å | 0.98 |
| 3 | C2-C3-N4-C5 -80°; C3-N4-C5-S6 -13°; N4-C5-N7-C8 172°; C5-N7-C8-C9 165°; N7-C8-C9-O10 56° | 1.68 |
| 4 | C2-C3-N4-C5 179°; C3-N4-C5-S6 -7°; N4-C5-N7-C8 173°; C5-N7-C8-C9 175°; N7-C8-C9-O10 54° | 1.75 |
| 5 | C2-C3-N4-C5 175°; C3-N4-C5-S6 -4°; N4-C5-N7-C8 -5°; C5-N7-C8-C9 166°; N7-C8-C9-O10 58° | 2.88 |

19
N#CCNC(=S)NCCO conformer 1, 0.00 kcal/mol
N 3.717 1.588 0.169
C 2.766 1.531 -0.483
C 1.563 1.439 -1.315
N 0.526 0.748 -0.581
C -0.705 0.614 -1.128
S -1.142 1.294 -2.583
N -1.586 -0.124 -0.399
C -1.495 -0.375 1.030
C -0.828 -1.686 1.388
O 0.561 -1.556 1.105
H 1.221 2.438 -1.577
H 1.809 0.931 -2.250
H 0.820 0.035 0.077
H -2.500 -0.140 -0.817
H -0.957 0.442 1.514
H -2.509 -0.384 1.428
H -1.268 -2.496 0.804
H -0.980 -1.886 2.451
H 0.987 -2.412 1.167

19
N#CCNC(=S)NCCO conformer 2, 0.98 kcal/mol
N -0.489 -3.752 1.141
C -0.714 -2.668 1.474
C -0.972 -1.282 1.874
N -0.552 -0.407 0.802
C -0.820 0.918 0.862
S -1.714 1.625 2.074
N -0.299 1.653 -0.159
C 0.072 1.130 -1.465
C 1.517 0.671 -1.577
O 1.754 -0.547 -0.870
H -0.449 -1.070 2.808
H -2.035 -1.143 2.062
H 0.266 -0.686 0.270
H -0.577 2.617 -0.109
H -0.083 1.934 -2.184
H -0.595 0.308 -1.740
H 2.174 1.423 -1.143
H 1.775 0.552 -2.630
H 1.740 -1.277 -1.491

19
N#CCNC(=S)NCCO conformer 3, 1.68 kcal/mol
N -3.125 3.171 -0.082
C -2.231 2.889 0.593
C -1.048 2.563 1.411
N -0.154 1.637 0.762
C -0.417 0.286 0.756
S -1.572 -0.413 1.716
N 0.368 -0.401 -0.098
C 0.390 -1.847 -0.162
C 1.074 -2.262 -1.440
O 2.360 -1.648 -1.444
H -1.382 2.119 2.346
H -0.511 3.484 1.624
H 0.318 1.995 -0.053
H 1.197 0.046 -0.458
H -0.633 -2.215 -0.141
H 0.914 -2.263 0.702
H 1.159 -3.349 -1.468
H 0.489 -1.927 -2.299
H 2.805 -1.865 -2.264

19
N#CCNC(=S)NCCO conformer 4, 1.75 kcal/mol
N 2.091 -2.910 3.508
C 2.081 -1.929 2.899
C 2.075 -0.700 2.102
N 0.934 -0.719 1.211
C 0.696 0.337 0.378
S 1.566 1.748 0.460
N -0.305 0.119 -0.504
C -0.812 1.159 -1.373
C -1.841 0.545 -2.298
O -2.858 -0.136 -1.574
H 3.018 -0.617 1.559
H 2.008 0.163 2.761
H 0.612 -1.626 0.916
H -0.969 -0.612 -0.296
H 0.011 1.585 -1.944
H -1.253 1.971 -0.786
H -1.374 -0.211 -2.926
H -2.262 1.316 -2.945
H -3.417 0.517 -1.148

COC(=O)[C@H](N)CCF:

| conformer | shape | ΔE (kcal/mol) |
| --- | --- | --- |
| 1 | C1-O2-C3-O4 1°; O2-C3-C5-N6 -160°; C3-C5-N6-H14 -39°; C3-C5-C7-C8 -172°; C5-C7-C8-F9 66° | 0.00 |
| 2 | C1-O2-C3-O4 2°; O2-C3-C5-N6 -163°; C3-C5-N6-H14 -48°; C3-C5-C7-C8 -174°; C5-C7-C8-F9 178° | 1.01 |
| 3 | C1-O2-C3-O4 -1°; O2-C3-C5-N6 -84°; C3-C5-N6-H14 61°; C3-C5-C7-C8 -63°; C5-C7-C8-F9 -60° | 1.35 |
| 4 | C1-O2-C3-O4 0°; O2-C3-C5-N6 179°; C3-C5-N6-H14 -70°; C3-C5-C7-C8 53°; C5-C7-C8-F9 64° | 1.46 |
| 5 | C1-O2-C3-O4 1°; O2-C3-C5-N6 -153°; C3-C5-N6-H14 -158°; C3-C5-C7-C8 -167°; C5-C7-C8-F9 -64° | 2.04 |

19
COC(=O)[C@H](N)CCF conformer 1, 0.00 kcal/mol
C 0.945 2.837 -0.995
O 0.613 1.443 -1.000
C -0.345 1.096 -0.131
O -0.911 1.879 0.590
C -0.593 -0.402 -0.135
N -1.888 -0.757 0.415
C 0.521 -1.078 0.672
C 0.462 -2.579 0.547
F 0.737 -2.939 -0.771
H 1.329 3.129 -0.021
H 0.067 3.434 -1.226
H 1.704 2.958 -1.759
H -0.526 -0.755 -1.163
H -2.079 -0.156 1.209
H -2.617 -0.570 -0.259
H 0.407 -0.808 1.725
H 1.495 -0.723 0.335
H 1.209 -3.059 1.178
H -0.531 -2.950 0.788

19
COC(=O)[C@H](N)CCF conformer 2, 1.01 kcal/mol
C -0.552 -0.396 -3.082
O 0.121 -0.404 -1.817
C -0.682 -0.583 -0.760
O -1.872 -0.755 -0.843
C 0.090 -0.505 0.548
N -0.637 -1.068 1.671
C 0.434 0.959 0.821
C 1.324 1.100 2.033
F 1.651 2.440 2.201
H 0.221 -0.223 -3.822
H -1.294 0.397 -3.107
H -1.043 -1.350 -3.253
H 1.018 -1.064 0.415
H -1.579 -0.694 1.669
H -0.740 -2.067 1.552
H -0.488 1.522 0.982
H 0.940 1.385 -0.044
H 0.831 0.756 2.937
H 2.256 0.549 1.900

19
COC(=O)[C@H](N)CCF conformer 3, 1.35 kcal/mol
C 2.085 -2.142 -0.283
O 1.178 -1.165 -0.809
C 0.643 -0.348 0.110
O 0.876 -0.430 1.291
C -0.213 0.726 -0.541
N 0.623 1.847 -0.970
C -1.281 1.228 0.414
C -2.266 0.161 0.820
F -2.912 -0.335 -0.311
H 2.431 -2.709 -1.139
H 1.573 -2.788 0.425
H 2.916 -1.653 0.218
H -0.679 0.300 -1.428
H 1.302 1.541 -1.655
H 1.137 2.217 -0.179
H -0.805 1.613 1.318
H -1.804 2.051 -0.071
H -1.774 -0.679 1.308
H -3.031 0.563 1.481

19
COC(=O)[C@H](N)CCF conformer 4, 1.46 kcal/mol
C -2.293 0.515 -1.597
O -1.106 -0.165 -1.171
C -0.962 -0.255 0.163
O -1.754 0.199 0.947
C 0.304 -1.020 0.533
N 0.516 -1.134 1.961
C 1.529 -0.425 -0.164
C 1.714 1.060 0.034
F 1.949 1.358 1.375
H -2.317 1.523 -1.190
H -3.176 -0.023 -1.263
H -2.244 0.538 -2.679
H 0.160 -2.026 0.130
H 0.763 -0.230 2.342
H -0.347 -1.408 2.412
H 1.450 -0.597 -1.237
H 2.410 -0.953 0.201
H 2.574 1.420 -0.530
H 0.831 1.624 -0.268